## Calculated heats of reaction (gas phase, 298.15 K, ±2 to 4 kJ/mol)

reaction,heat of reaction (kJ/mol),Gibbs energy of reaction (kJ/mol),log10 K
COc1cccc(NCO)c1 + ClCl → COc1cccc(NC(O)Cl)c1 + Cl,-137.9,-135.2,23.7
COc1cccc(NCO)c1 + ClCl → COc1cccc(NCO)c1Cl + Cl,-120.6,-118.1,20.7
O=C(COc1ccccc1)OP(=O)(O)O + ClCl → O=C(COc1ccc(Cl)cc1)OP(=O)(O)O + Cl,-118.1,-116.7,20.4
O=C(COc1ccccc1)OP(=O)(O)O + ClCl → O=C(COc1cccc(Cl)c1)OP(=O)(O)O + Cl,-120.1,-118.9,20.8
CC1C(Cl)CCC1OCC=O → CC1C=CCC1OCC=O + Cl,65.9,23.1,-4.0
CC1C(Cl)CCC1OCC=O + CN → CN=CCOC1CCC(Cl)C1C + O,-22.7,-16.1,2.8
COC(=O)C1CC(Cl)C(=O)O1 + C → CC1CC(Cl)C(=O)O1 + COC=O,12.8,4.6,-0.8
COC(=O)C1CC(Cl)C(=O)O1 + O → CO + O=C1OC(C(=O)O)CC1Cl,24.0,18.7,-3.3
CC(C)(C)CNC(=O)c1cccc(C=O)c1 + O → CC(C)(C)CNC(=O)c1cccc(C(O)O)c1,-15.4,32.3,-5.7
CC(C)(C)CNC(=O)c1cccc(C=O)c1 + C → CC(C)(C)C + CNC(=O)c1cccc(C=O)c1,20.7,12.4,-2.2
CSCSCS(C)(=O)=O + OO → CS(=O)CSCS(C)(=O)=O + O,-211.6,-204.2,35.8
CSCSCS(C)(=O)=O + ClCl → CS(=O)(=O)CSCSCCl + Cl,-109.7,-105.4,18.5
CC(=O)Nc1nccc(N)n1 + ClCl → CC(=O)Nc1nc(N)cc(Cl)n1 + Cl,-129.7,-127.5,22.3
CC(=O)Nc1nccc(N)n1 + ClCl → Nc1ccnc(NC(=O)CCl)n1 + Cl,-99.6,-96.0,16.8
O=C(NCCl)NCBr + O → NCBr + O=C(O)NCCl,-0.8,-8.2,1.4
O=C(NCCl)NCBr + ClCl → O=C(NCCl)NC(Cl)Br + Cl,-104.0,-101.2,17.7
CC(=O)NCC=CN(C)C + O → CC(=O)NCC(O)CN(C)C,-43.3,7.3,-1.3
CC(=O)NCC=CN(C)C + O → CC(=O)O + CN(C)C=CCN,25.2,20.6,-3.6
O=CCCC(=O)F + C → C=O + CCCC(=O)F,44.8,39.6,-6.9
O=CCCC(=O)F + ClCl → O=CC(Cl)CC(=O)F + Cl,-108.8,-106.7,18.7
COC(=O)c1cnc(O)cn1 + O → CO + O=C(O)c1cnc(O)cn1,12.8,9.2,-1.6
COC(=O)c1cnc(O)cn1 + ClCl → O=C(OCCl)c1cnc(O)cn1 + Cl,-116.5,-113.0,19.8
CC#CC1CCC=C1c1ccc([N+](=O)[O-])cc1 + 3 [H][H] → CC#CC1CCC=C1c1ccc(N)cc1 + 2 O,-454.2,-441.3,77.3
CC#CC1CCC=C1c1ccc([N+](=O)[O-])cc1 + O[N+](=O)[O-] → CC#CC1CCC=C1c1ccc([N+](=O)[O-])cc1[N+](=O)[O-] + O,-103.6,-94.6,16.6